**Calculated conformers (gas phase, atoms numbered as in the SMILES, hydrogens last, ±0.1 kcal/mol)**

C[C@@H](c1cc(CO)c(C#N)c([N+](=O)[O-])n1)[C@H](N)O

conformer: shape, ΔE (kcal/mol)
1: C1-C2-C3-C4 -130°; C4-C5-C6-O7 115°; C5-C6-O7-H26 83°; C8-C11-N12-O13 -153°; C1-C2-C16-N17 -60°; hydrogen bond N17-H···N15 2.25 Å, 0.00
2: C1-C2-C3-C4 3°; C4-C5-C6-O7 -2°; C5-C6-O7-H26 180°; C8-C11-N12-O13 152°; C1-C2-C16-N17 -72°; hydrogen bond O18-H···N15 2.09 Å, 0.04
3: C1-C2-C3-C4 -82°; C4-C5-C6-O7 6°; C5-C6-O7-H26 88°; C8-C11-N12-O13 -15°; C1-C2-C16-N17 69°; hydrogen bond O18-H···N15 2.07 Å, 0.70
4: C1-C2-C3-C4 -99°; C4-C5-C6-O7 1°; C5-C6-O7-H26 -180°; C8-C11-N12-O13 -142°; C1-C2-C16-N17 -179°, 1.80
5: C1-C2-C3-C4 47°; C4-C5-C6-O7 2°; C5-C6-O7-H26 -180°; C8-C11-N12-O13 33°; C1-C2-C16-N17 178°, 2.31

C[C@@H](c1cc(Cl)n[nH]1)[C@@H](O)CS(N)(=O)=O

1: C1-C2-C3-C4 0°; C1-C2-C9-O10 166°; C2-C9-O10-H23 175°; C2-C9-C11-S12 168°; C9-C11-S12-N13 170°; hydrogen bond N8-H···O10 2.22 Å; hydrogen bond O10-H···O15 2.00 Å, 0.00
2: C1-C2-C3-C4 -2°; C1-C2-C9-O10 166°; C2-C9-O10-H23 176°; C2-C9-C11-S12 169°; C9-C11-S12-N13 -69°; hydrogen bond N8-H···O10 2.22 Å; hydrogen bond O10-H···O15 1.98 Å, 0.21
3: C1-C2-C3-C4 -98°; C1-C2-C9-O10 -58°; C2-C9-O10-H23 175°; C2-C9-C11-S12 169°; C9-C11-S12-N13 -68°; hydrogen bond N8-H···O10 2.16 Å; hydrogen bond O10-H···O14 1.97 Å, 1.20
4: C1-C2-C3-C4 -99°; C1-C2-C9-O10 -60°; C2-C9-O10-H23 176°; C2-C9-C11-S12 166°; C9-C11-S12-N13 170°; hydrogen bond N8-H···O10 2.16 Å; hydrogen bond O10-H···O15 2.01 Å, 1.72